# Geometry, calculated (isolated molecules, Å, at the energy minimum)

## CC(C)C1=C[C@@H]1B(O)O, C6H11BO2

20
CC(C)C1=C[C@@H]1B(O)O C6H11BO2
C 2.300 0.466 -1.025
C 0.968 -0.270 -0.966
C 1.045 -1.514 -0.081
C -0.113 0.627 -0.501
C -0.568 1.771 -0.117
C -1.616 0.653 -0.213
B -2.150 -0.002 1.091
O -3.360 -0.630 1.093
O -1.431 0.020 2.258
H 2.239 1.338 -1.675
H 2.589 0.805 -0.029
H 3.084 -0.190 -1.400
H 0.692 -0.593 -1.975
H 1.778 -2.215 -0.479
H 1.348 -1.244 0.931
H 0.081 -2.016 -0.024
H -0.437 2.816 0.087
H -2.272 0.667 -1.081
H -3.570 -0.987 1.958
H -0.607 0.499 2.148

Rotational constants (GHz): 2.929, 0.937, 0.848

## CC(C)C1=C[C@@H]1C=O, C7H10O

18
CC(C)C1=C[C@@H]1C=O C7H10O
C -0.314 0.477 2.165
C -0.750 0.216 0.729
C -0.877 1.510 -0.073
C 0.192 -0.707 0.057
C 1.245 -1.450 0.022
C 0.428 -1.428 -1.258
C 0.938 -0.646 -2.404
O 0.688 -0.879 -3.564
H 0.670 0.947 2.181
H -1.017 1.144 2.662
H -0.258 -0.450 2.733
H -1.726 -0.277 0.733
H 0.077 2.037 -0.097
H -1.183 1.310 -1.099
H -1.617 2.164 0.385
H 2.106 -1.896 0.481
H -0.189 -2.278 -1.532
H 1.589 0.206 -2.120

Rotational constants (GHz): 4.037, 1.192, 0.985

## CC(C)C1=C[C@@H]1P(C)C, C8H15P

24
CC(C)C1=C[C@@H]1P(C)C C8H15P
C -0.593 1.048 2.041
C -0.543 1.842 0.736
C -1.713 2.810 0.622
C -0.513 0.916 -0.417
C -1.027 0.419 -1.493
C 0.274 -0.214 -1.042
P 0.294 -1.881 -0.297
C 1.983 -1.850 0.432
C 0.680 -2.864 -1.803
H 0.239 0.348 2.109
H -0.546 1.723 2.895
H -1.519 0.476 2.101
H 0.394 2.408 0.720
H -2.656 2.263 0.620
H -1.723 3.502 1.464
H -1.655 3.389 -0.299
H -1.797 0.389 -2.241
H 1.184 0.045 -1.594
H 2.720 -1.474 -0.280
H 2.271 -2.857 0.736
H 1.994 -1.216 1.318
H -0.196 -2.902 -2.449
H 1.514 -2.434 -2.361
H 0.935 -3.885 -1.520

Rotational constants (GHz): 2.646, 0.752, 0.639

## CC(C)C1=C[C@@H]1c1cccs1, C10H12S

23
CC(C)C1=C[C@@H]1c1cccs1 C10H12S
C -0.878 -3.090 -0.039
C 0.075 -2.000 -0.514
C -0.523 -1.180 -1.656
C 0.462 -1.117 0.610
C 0.449 -0.790 1.864
C 1.175 0.168 0.956
C 0.587 1.482 0.610
C 1.232 2.612 0.190
C 0.348 3.702 -0.055
C -0.955 3.378 0.186
S -1.115 1.752 0.712
H -1.806 -2.645 0.322
H -0.441 -3.670 0.773
H -1.121 -3.768 -0.856
H 0.996 -2.466 -0.880
H -0.731 -1.823 -2.511
H 0.158 -0.390 -1.970
H -1.455 -0.712 -1.341
H 0.137 -0.962 2.878
H 2.263 0.184 0.961
H 2.303 2.659 0.063
H 0.666 4.676 -0.392
H -1.827 4.001 0.086

Rotational constants (GHz): 2.013, 0.588, 0.557

## CC(C)[C@@H]1C=C1CC(=O)O, C8H12O2

22
CC(C)[C@@H]1C=C1CC(=O)O C8H12O2
C 1.762 -2.187 0.203
C 1.077 -0.832 0.064
C 1.844 0.241 0.829
C -0.352 -0.916 0.559
C -1.468 -1.435 -0.312
C -1.477 -0.158 -0.089
C -2.128 1.156 -0.247
C -1.236 2.177 -0.908
O -0.146 1.977 -1.368
O -1.831 3.387 -0.930
H 2.792 -2.147 -0.152
H 1.235 -2.956 -0.363
H 1.782 -2.497 1.250
H 1.043 -0.551 -0.991
H 1.385 1.219 0.692
H 1.856 0.011 1.896
H 2.878 0.302 0.489
H -0.419 -1.109 1.632
H -1.919 -2.299 -0.764
H -3.039 1.076 -0.842
H -2.422 1.559 0.725
H -1.215 3.984 -1.373

Rotational constants (GHz): 2.367, 0.787, 0.647